**Calculated geometry (isolated molecules, Å, at the energy minimum)**

CC(C)(C)CC(=O)N(CCBr)c1nnon1, C9H15BrN4O2

Rotational constants (GHz): 0.654, 0.265, 0.214

31
C9H15BrN4O2
H -0.49 -1.67 1.61
C 2.61 -1.61 -2.28
N 2.08 1.12 0.94
O -0.05 -2.08 -0.82
H 1.91 0.38 -2.70
C -2.10 0.29 2.48
C 0.27 -1.07 -0.22
H -1.15 1.29 -0.69
C 1.56 -0.53 -2.22
N 1.91 2.08 -1.05
H -1.37 0.89 3.03
C -1.64 0.06 1.04
H 0.67 -0.89 -2.74
Br 4.26 -1.03 -1.43
H -2.41 1.95 0.35
C -0.31 -0.72 1.12
C -2.70 -0.76 0.30
H 2.29 -2.50 -1.75
C 1.70 0.94 -0.29
H -3.05 0.83 2.49
H 0.40 -0.16 1.73
H -2.85 -1.73 0.78
H -2.24 -0.65 3.00
N 2.39 2.95 -0.29
H -2.41 -0.95 -0.73
N 1.16 -0.20 -0.85
H -0.72 2.02 0.87
H 2.86 -1.85 -3.31
O 2.51 2.41 0.97
C -1.46 1.41 0.35
H -3.65 -0.23 0.31

CC(C)(C)CC(=O)ON(CN)c1nc(F)no1, C9H15FN4O3

Rotational constants (GHz): 0.742, 0.312, 0.247

32
C9H15FN4O3
C -1.53 -2.90 2.16
N -0.72 -2.05 2.82
H -1.66 0.49 -0.98
C -0.73 -1.04 1.99
H -2.01 0.90 -2.66
H 1.70 -0.61 2.92
C 1.10 1.09 -1.12
H 2.11 0.91 -1.48
H 1.50 1.33 -3.79
N -0.13 0.16 2.19
C 0.19 -0.75 -2.59
H 1.49 1.16 2.93
H 1.21 -1.03 -2.86
O 1.45 -0.79 0.36
F -1.80 -4.08 2.65
H -1.41 2.14 -1.56
C 0.10 0.74 -2.24
H -0.46 -0.96 -3.44
H -0.19 1.37 -4.29
H -0.13 -1.38 -1.76
N -2.03 -2.53 1.02
N 0.62 0.14 4.51
O 0.08 0.88 1.00
C 0.49 1.57 -3.46
O -1.48 -1.22 0.90
H 0.45 2.64 -3.24
C 1.01 0.21 3.14
H 0.21 -0.77 4.72
H 0.99 2.14 -0.86
H -0.04 0.86 4.75
C -1.33 1.09 -1.83
C 0.94 0.26 0.12

CC(C)(C)CC(=O)c1cc(OC(F)(F)F)nnn1, C10H12F3N3O2

Rotational constants (GHz): 1.175, 0.170, 0.163

30
C10H12F3N3O2
H 0.32 2.13 -3.47
C 0.80 0.97 0.39
H 0.91 3.22 -2.22
H -2.03 2.79 -2.86
F 0.38 -5.20 2.18
C 0.37 -0.31 1.06
H -1.89 0.10 -1.23
N -0.50 -2.55 2.25
C -0.24 1.96 -0.04
F 2.30 -5.25 3.15
H 2.36 -1.13 1.17
H 1.44 1.54 -2.24
C 1.22 -4.52 2.95
F 0.65 -4.27 4.11
C -1.07 0.41 -1.87
H -1.46 3.83 -1.56
H -1.40 0.36 -2.91
H -2.63 2.55 -1.22
O 1.99 1.14 0.23
C -0.61 1.83 -1.54
N -0.94 -0.48 1.33
H 0.17 2.95 0.13
H -1.14 1.83 0.56
C -1.75 2.81 -1.81
H -0.25 -0.31 -1.76
C 0.59 2.20 -2.41
O 1.66 -3.37 2.33
C 0.78 -2.39 1.99
C 1.31 -1.27 1.38
N -1.35 -1.58 1.91

CC(C)(C)CC(=O)c1ccc(/C=N/OC#N)c2ocnc12, C15H15N3O3

Rotational constants (GHz): 0.721, 0.135, 0.123

36
C15H15N3O3
C 2.78 2.26 6.49
H 1.20 2.55 -0.26
H -1.90 0.49 -0.52
H 0.14 -0.52 -3.58
H -1.91 -1.28 -0.50
C 0.87 -2.69 1.16
H 0.10 -1.51 -2.11
C 0.53 0.57 -1.83
C 1.93 0.44 3.84
N 2.20 1.52 4.45
C -0.18 -0.55 -2.54
H -3.33 -0.39 -1.06
C -2.17 0.84 -3.22
H -1.83 0.83 -4.26
C 0.88 0.46 -0.37
O 2.51 1.18 5.83
H -3.26 0.90 -3.22
H 1.96 -0.52 4.35
H -2.00 -2.57 -2.69
H 1.80 2.60 2.13
C -2.24 -0.40 -1.06
C 1.55 1.66 1.66
C 1.26 -0.67 1.73
C -2.29 -1.65 -3.20
N 3.04 3.18 7.15
N 0.67 -2.06 0.06
O 0.80 1.60 -2.41
H -3.38 -1.60 -3.23
C 1.59 0.49 2.42
C 1.21 1.63 0.31
H 0.78 -3.75 1.33
C 0.91 -0.72 0.39
H -1.78 1.74 -2.75
O 1.23 -1.94 2.23
C -1.72 -0.42 -2.49
H -1.94 -1.70 -4.23

CC(C)(C)CC(=O)c1cccc2ccccc12, C16H18O

Rotational constants (GHz): 0.831, 0.326, 0.280

35
C16H18O
C -1.13 -2.62 2.14
C -3.36 -0.97 -1.03
C 0.26 -0.66 2.19
H 0.58 -0.24 -1.40
H -3.18 -3.77 0.88
H -3.94 -0.55 -1.84
C -1.57 -0.76 0.60
H 1.54 2.24 -2.85
C -0.47 -0.06 1.18
C 1.87 1.45 -0.87
C 1.16 2.40 -1.83
C 1.36 1.67 0.58
H 3.56 2.77 -0.55
H 1.48 2.72 0.83
H 0.48 -2.36 3.50
C -2.35 -0.24 -0.47
H 1.99 1.07 1.25
C -0.09 -1.93 2.69
C -1.89 -2.06 1.08
H -1.40 -3.60 2.51
H 1.34 3.43 -1.56
C -3.68 -2.26 -0.54
H 3.77 1.63 -1.88
C 1.65 0.00 -1.31
H 2.09 -0.70 -0.61
H -2.13 0.75 -0.84
H 1.09 -0.13 2.64
C 3.37 1.75 -0.88
C -2.95 -2.79 0.49
H 2.10 -0.16 -2.29
H -4.49 -2.82 -0.98
C -0.10 1.32 0.74
H 0.09 2.23 -1.84
H 3.91 1.07 -0.22
O -0.96 2.15 0.49

CC(C)(C)CC(C)(C)[C@H](Oc1ccon1)n1ncnn1, C13H21N5O2

Rotational constants (GHz): 0.458, 0.251, 0.187

41
C13H21N5O2
C -2.27 -0.23 1.35
C 1.11 -0.12 1.96
N 4.58 0.70 0.07
C 0.36 -0.30 0.64
H -0.86 1.37 1.15
N 3.20 -0.82 -0.78
H -2.97 -1.00 3.24
H 0.54 -0.56 2.78
H -3.53 1.27 0.40
H -0.13 -2.35 1.10
C -2.03 -0.70 2.79
N 3.37 1.21 0.12
H 5.27 -1.19 -0.66
H -4.25 0.53 1.84
N 2.57 0.29 -0.39
C 1.13 0.48 -0.43
H -3.03 -1.07 -0.50
H 1.01 1.56 -0.28
H -3.84 -1.65 0.95
C 0.57 0.67 -4.07
H 0.99 2.10 -5.73
C -3.31 0.90 1.40
C 4.45 -0.52 -0.48
H 1.32 -2.17 0.11
N 1.50 2.10 -2.56
C -1.03 0.39 0.68
C 0.31 -1.79 0.28
H -2.24 -2.26 0.53
H -0.27 -1.96 -0.62
H -1.60 0.09 3.40
H -1.36 -1.56 2.82
O 0.65 0.10 -1.70
H 2.08 -0.60 1.93
H 1.26 0.94 2.19
C -2.87 -1.37 0.53
C 0.91 0.94 -2.72
O 1.56 2.65 -3.84
H 0.09 -0.20 -4.47
C 1.00 1.78 -4.70
H -2.96 1.73 2.01
H -1.32 0.60 -0.35